## Reaction thermochemistry, calculated (isolated molecules, 298.15 K, from a machine-learned potential, ±3 kJ/mol)

reaction: type | heat of reaction (kJ/mol)
- N#CC1CCN(O)CC1 + chlorine, ClCl = N#CC1(Cl)CCN(O)CC1 + hydrogen chloride, Cl: chlorination of a saturated carbon | -112
- N#CC1CCN(O)CC1 + methane, C = hydrogen cyanide, C#N + CC1CCN(O)CC1: exchange of groups with methane | 37
- CSCOC(=O)NCC(N)=O + water, O = CSCOC(=O)NCC(=O)O + ammonia, N: hydrolysis of the C(=O)-N bond | 12
- CSCOC(=O)NCC(N)=O + water, O = CSCO + NC(=O)CNC(=O)O: hydrolysis of the C(=O)-O bond | 7
- O=CC#COc1ccccc1 + nitric acid, O[N+](=O)[O-] = O=CC#COc1ccc([N+](=O)[O-])cc1 + water, O: nitration of the aromatic ring with nitric acid | -121
- O=CC#COc1ccccc1 + hydroxylamine, NO = ON=CC#COc1ccccc1 + water, O: oxime formation | -65
- Sc1cnc(-c2ccccc2)cn1 + nitric acid, O[N+](=O)[O-] = O=[N+]([O-])c1ccc(-c2cnc(S)cn2)cc1 + water, O: nitration of the aromatic ring with nitric acid | -126
- Sc1cnc(-c2ccccc2)cn1 + chlorine, ClCl = Sc1ncc(-c2ccccc2)nc1Cl + hydrogen chloride, Cl: chlorination of the aromatic ring | -128